**Conformers, computed (gas phase, atoms numbered as in the SMILES, hydrogens last, from a machine-learned potential, ±0.004 eV)**

**C=C(C)CC(=O)/N=C/CC**

| conformer | shape | relative energy (eV) |
| --- | --- | --- |
| 1 | C1-C2-C4-C5 114°; C2-C4-C5-O6 113°; C4-C5-N7-C8 124°; N7-C8-C9-C10 0° | 0.000 |
| 2 | C1-C2-C4-C5 111°; C2-C4-C5-O6 6°; C4-C5-N7-C8 134°; N7-C8-C9-C10 0° | 0.004 |
| 3 | C1-C2-C4-C5 111°; C2-C4-C5-O6 6°; C4-C5-N7-C8 134°; N7-C8-C9-C10 118° | 0.029 |
| 4 | C1-C2-C4-C5 115°; C2-C4-C5-O6 -11°; C4-C5-N7-C8 -137°; N7-C8-C9-C10 -117° | 0.036 |
| 5 | C1-C2-C4-C5 108°; C2-C4-C5-O6 80°; C4-C5-N7-C8 -136°; N7-C8-C9-C10 -119° | 0.050 |

**C=C(C)CC(=O)/N=C\CC**

| conformer | shape | relative energy (eV) |
| --- | --- | --- |
| 1 | C1-C2-C4-C5 106°; C2-C4-C5-O6 91°; C4-C5-N7-C8 107°; N7-C8-C9-C10 -129° | 0.000 |
| 2 | C1-C2-C4-C5 104°; C2-C4-C5-O6 90°; C4-C5-N7-C8 110°; N7-C8-C9-C10 105° | 0.004 |
| 3 | C1-C2-C4-C5 111°; C2-C4-C5-O6 0°; C4-C5-N7-C8 109°; N7-C8-C9-C10 103° | 0.032 |

**C=C[C@@H](N/C=C/SC)C1CC1**

| conformer | shape | relative energy (eV) |
| --- | --- | --- |
| 1 | C1-C2-C3-N4 132°; C2-C3-N4-C5 -79°; C3-N4-C5-C6 13°; C5-C6-S7-C8 -112°; C2-C3-C9-C10 157° | 0.000 |
| 2 | C1-C2-C3-N4 -131°; C2-C3-N4-C5 -164°; C3-N4-C5-C6 -147°; C5-C6-S7-C8 -114°; C2-C3-C9-C10 84° | 0.052 |
| 3 | C1-C2-C3-N4 118°; C2-C3-N4-C5 -178°; C3-N4-C5-C6 146°; C5-C6-S7-C8 120°; C2-C3-C9-C10 146° | 0.060 |
| 4 | C1-C2-C3-N4 -133°; C2-C3-N4-C5 61°; C3-N4-C5-C6 146°; C5-C6-S7-C8 118°; C2-C3-C9-C10 155° | 0.065 |
| 5 | C1-C2-C3-N4 114°; C2-C3-N4-C5 -76°; C3-N4-C5-C6 147°; C5-C6-S7-C8 119°; C2-C3-C9-C10 -92° | 0.098 |

**CC(=O)N[C@@H]1CC[C@@H]1C1CCC1**

| conformer | shape | relative energy (eV) |
| --- | --- | --- |
| 1 | C1-C2-N4-C5 -175°; C2-N4-C5-C6 -175°; C7-C8-C9-C10 -179° | 0.000 |
| 2 | C1-C2-N4-C5 -178°; C2-N4-C5-C6 -165°; C7-C8-C9-C10 -37° | 0.032 |
| 3 | C1-C2-N4-C5 177°; C2-N4-C5-C6 -172°; C7-C8-C9-C10 170° | 0.067 |
| 4 | C1-C2-N4-C5 14°; C2-N4-C5-C6 -175°; C7-C8-C9-C10 -179° | 0.070 |

**O=C(CC1CC1)Oc1ccccc1**

| conformer | shape | relative energy (eV) |
| --- | --- | --- |
| 1 | O1-C2-C3-C4 8°; C2-C3-C4-C5 87°; O1-C2-O7-C8 1°; C2-O7-C8-C9 -66° | 0.000 |
| 2 | O1-C2-C3-C4 -115°; C2-C3-C4-C5 77°; O1-C2-O7-C8 2°; C2-O7-C8-C9 56° | 0.001 |
| 3 | O1-C2-C3-C4 78°; C2-C3-C4-C5 81°; O1-C2-O7-C8 -3°; C2-O7-C8-C9 103° | 0.008 |
| 4 | O1-C2-C3-C4 -82°; C2-C3-C4-C5 -35°; O1-C2-O7-C8 2°; C2-O7-C8-C9 -124° | 0.042 |
| 5 | O1-C2-C3-C4 -3°; C2-C3-C4-C5 -36°; O1-C2-O7-C8 1°; C2-O7-C8-C9 65° | 0.067 |

**COc1ccc(CCCC(N)=O)cc1**

| conformer | shape | relative energy (eV) |
| --- | --- | --- |
| 1 | C1-O2-C3-C4 179°; C5-C6-C7-C8 104°; C6-C7-C8-C9 -58°; C7-C8-C9-C10 -63°; C8-C9-C10-N11 146° | 0.000 |
| 2 | C1-O2-C3-C4 178°; C5-C6-C7-C8 115°; C6-C7-C8-C9 -51°; C7-C8-C9-C10 87°; C8-C9-C10-N11 -131° | 0.014 |
| 3 | C1-O2-C3-C4 180°; C5-C6-C7-C8 83°; C6-C7-C8-C9 66°; C7-C8-C9-C10 63°; C8-C9-C10-N11 84° | 0.029 |
| 4 | C1-O2-C3-C4 1°; C5-C6-C7-C8 -84°; C6-C7-C8-C9 176°; C7-C8-C9-C10 -68°; C8-C9-C10-N11 154° | 0.035 |